Computed isomers (gas phase, 298.15 K, machine-learned potential, ±0.3 kcal/mol)

C7H10O2S

| isomer | ΔH relative to the lowest isomer listed (kcal/mol) |
| --- | --- |
| C#CCCO/C=C\[S@@](C)=O | 3.4 |
| C#CCCO/C=C/[S@@](C)=O | 0.0 |

C3H3BrN2S

| isomer | ΔH relative to the lowest isomer listed (kcal/mol) |
| --- | --- |
| Nc1csc(Br)n1 | 0.8 |
| BrCc1ncns1 | 0.0 |

C12H17FN4OS

| isomer | ΔH relative to the lowest isomer listed (kcal/mol) |
| --- | --- |
| CS/C(=C/c1nnc(F)o1)[C@@]12CNCC[C@@H]1CCN2 | 0.0 |
| CS/C(=C/c1nnc(F)o1)[C@@]12CNCC[C@H]1CCN2 | 9.0 |
| CS/C(=C\c1nnc(F)o1)[C@@]12CNCC[C@H]1CCN2 | 9.3 |
| CS/C(=C\c1nnc(F)o1)[C@@]12CNCC[C@@H]1CCN2 | 5.9 |

C2H5NOS

| isomer | ΔH relative to the lowest isomer listed (kcal/mol) |
| --- | --- |
| N=C(O)CS | 11.7 |
| O/N=C/CS | 51.9 |
| O[C@@H]1N[C@H]1S | 41.3 |
| OC/N=C\S | 29.3 |
| NC(=O)CS | 0.0 |
| O=NCCS | 67.7 |
| NC(=S)CO | 13.7 |
| CS/C=N\O | 52.1 |
| C[S@@](=O)C=N | 42.5 |
| N=C(S)CO | 21.9 |
| N[C@@H]1O[C@@H]1S | 39.4 |